Conformers, calculated (gas phase, atoms numbered as in the SMILES, hydrogens last, from a machine-learned potential, ±0.1 kcal/mol)

[N-]=[N+]=NC(=O)C1CCCCC1

conformer	shape	ΔE (kcal/mol)
1	N2-N3-C4-O5 -1°; N3-C4-C6-C7 -76°; C4 on C6 equatorial	0.00
2	N2-N3-C4-O5 0°; N3-C4-C6-C7 60°; C4 on C6 equatorial	0.53
3	N2-N3-C4-O5 0°; N3-C4-C6-C7 -176°; C4 on C6 axial	0.70

[N-]=[N+]=N[C@@H]1CCC[C@@H](Br)C1

conformer	shape	ΔE (kcal/mol)
1	N2-N3-C4-C5 -67°; N3 on C4 equatorial; Br9 on C8 axial	0.00
2	N2-N3-C4-C5 62°; N3 on C4 equatorial; Br9 on C8 axial	0.18
3	N2-N3-C4-C5 64°; N3 on C4 axial; Br9 on C8 equatorial	2.66
4	N2-N3-C4-C5 -68°	6.30
5	N2-N3-C4-C5 -63°	6.70

[N-]=[N+]=N[C@@H]1CCC[C@H](Br)C1

conformer	shape	ΔE (kcal/mol)
1	N2-N3-C4-C5 -172°; N3 on C4 equatorial; Br9 on C8 equatorial	0.00
2	N2-N3-C4-C5 62°; N3 on C4 equatorial; Br9 on C8 equatorial	0.01
3	N2-N3-C4-C5 -67°; N3 on C4 equatorial; Br9 on C8 equatorial	0.04
4	N2-N3-C4-C5 177°; N3 on C4 axial; Br9 on C8 axial	2.02
5	N2-N3-C4-C5 -56°; N3 on C4 axial; Br9 on C8 axial	3.14

[N-]=[N+]=N[C@@H]1CCC[C@H](C2CC2)C1

conformer	shape	ΔE (kcal/mol)
1	N2-N3-C4-C5 -173°; C7-C8-C9-C10 84°; N3 on C4 equatorial; C9 on C8 equatorial	0.00
2	N2-N3-C4-C5 64°; C7-C8-C9-C10 154°; N3 on C4 equatorial; C9 on C8 equatorial	0.01
3	N2-N3-C4-C5 -65°; C7-C8-C9-C10 154°; N3 on C4 equatorial; C9 on C8 equatorial	0.06
4	N2-N3-C4-C5 63°; C7-C8-C9-C10 -80°; N3 on C4 equatorial; C9 on C8 equatorial	1.68
5	N2-N3-C4-C5 63°; C7-C8-C9-C10 27°; N3 on C4 equatorial; C9 on C8 equatorial	1.68